# Vibrations (calculated, isolated molecules, harmonic)

## Cc1ccc([C@@H]2C[C@@H]2[C@@H]2CO2)cc1, C12H14O

Harmonic vibrations (cm^-1): 24, 30, 44, 74, 135, 155, 235, 262, 324, 336, 375, 415, 452, 487, 509, 600, 651, 689, 739, 792, 818, 834, 846, 854, 856, 915, 946, 965, 976, 986, 1002, 1020, 1040, 1065, 1068, 1085, 1102, 1129, 1131, 1155, 1174, 1195, 1200, 1216, 1242, 1257, 1290, 1313, 1330, 1338, 1403, 1418, 1436, 1476, 1496, 1501, 1505, 1540, 1558, 1618, 1665, 3038, 3105, 3106, 3128, 3136, 3142, 3148, 3165, 3169, 3171, 3182, 3189, 3201, 3236
Zero-point energy: 601 kJ/mol
Entropy at 298.15 K (vibrations below 60 cm^-1 counted as 60): 460.4 J/(mol K)
Rotational constants (GHz): 1.560, 0.455, 0.400

## C#C/C=C/CO[C@@H](C=C)C=O, C9H10O2

Harmonic vibrations (cm^-1): 23, 69, 70, 98, 120, 126, 174, 221, 241, 259, 298, 410, 427, 466, 499, 591, 622, 650, 654, 716, 796, 872, 936, 959, 982, 1015, 1024, 1036, 1044, 1048, 1104, 1145, 1188, 1270, 1276, 1296, 1312, 1322, 1347, 1394, 1439, 1442, 1510, 1685, 1694, 1789, 2162, 2956, 2986, 3015, 3023, 3153, 3177, 3178, 3195, 3249, 3464
Zero-point energy: 432 kJ/mol
Entropy at 298.15 K (vibrations below 60 cm^-1 counted as 60): 460.8 J/(mol K)
Rotational constants (GHz): 2.270, 0.459, 0.428